Bond strengths, calculated (gas phase, 298.15 K, from a machine-learned potential, ±0.5 kcal/mol):

C=CC1CCCC(NC(C)=O)C1

bond	radicals formed	bond dissociation enthalpy (kcal/mol)
C-H	[CH]=CC1CCCC(NC(C)=O)C1 + hydrogen atom, [H]	111.4
C-H	C=[C]C1CCCC(NC(C)=O)C1 + hydrogen atom, [H]	107.9
N-H	C=CC1CCCC([N]C(C)=O)C1 + hydrogen atom, [H]	107.3
C-C	vinyl radical, [CH]=C + CC(=O)NC1C[CH]CCC1	99.9
C-H	C=CC1[CH]C(NC(C)=O)CCC1 + hydrogen atom, [H]	99.9
C-H	C=CC1[CH]CCC(NC(C)=O)C1 + hydrogen atom, [H]	99.7
C-H	C=CC1CC[CH]C(NC(C)=O)C1 + hydrogen atom, [H]	99.6
C-H	C=CC1C[CH]CC(NC(C)=O)C1 + hydrogen atom, [H]	99.1
C-H	[CH2]C(=O)NC1CCCC(C=C)C1 + hydrogen atom, [H]	98.7
C-N	C=CC1CCCC([NH])C1 + acetyl radical, C[C]=O	96.8
C-N	C=CC1C[CH]CCC1 + CC([NH])=O	96.5
C-H	C=CC1CCC[C](NC(C)=O)C1 + hydrogen atom, [H]	95.2
C-C	C=CC1CCCC(N[C]=O)C1 + methyl radical, [CH3]	88.0
C-H	C=C[C]1CCCC(NC(C)=O)C1 + hydrogen atom, [H]	83.7

C=CC1CCCC(ON=O)C1

bond	radicals formed	bond dissociation enthalpy (kcal/mol)
C-H	[CH]=CC1CCCC(ON=O)C1 + hydrogen atom, [H]	111.1
C-H	C=[C]C1CCCC(ON=O)C1 + hydrogen atom, [H]	108.1
C-H	C=CC1[CH]C(ON=O)CCC1 + hydrogen atom, [H]	100.6
C-H	C=CC1CC[CH]C(ON=O)C1 + hydrogen atom, [H]	100.2
C-H	C=CC1[CH]CCC(ON=O)C1 + hydrogen atom, [H]	99.8
C-C	vinyl radical, [CH]=C + O=NOC1C[CH]CCC1	99.7
C-H	C=CC1C[CH]CC(ON=O)C1 + hydrogen atom, [H]	99.0
C-H	C=CC1CCC[C](ON=O)C1 + hydrogen atom, [H]	97.5
C-H	C=C[C]1CCCC(ON=O)C1 + hydrogen atom, [H]	83.7
C-O	C=CC1C[CH]CCC1 + [O]N=O	61.8
N-O	C=CC1CCCC([O])C1 + [N]=O	42.4

C=CC1CCCC(OS(=O)(=O)O)C1

bond	radicals formed	bond dissociation enthalpy (kcal/mol)
C-H	[CH]=CC1CCCC(OS(=O)(=O)O)C1 + hydrogen atom, [H]	111.7
O-H	C=CC1CCCC(OS([O])(=O)=O)C1 + hydrogen atom, [H]	108.8
C-H	C=[C]C1CCCC(OS(=O)(=O)O)C1 + hydrogen atom, [H]	108.4
C-H	C=CC1[CH]C(OS(=O)(=O)O)CCC1 + hydrogen atom, [H]	100.4
C-H	C=CC1CC[CH]C(OS(=O)(=O)O)C1 + hydrogen atom, [H]	100.3
C-H	C=CC1[CH]CCC(OS(=O)(=O)O)C1 + hydrogen atom, [H]	99.9
C-C	vinyl radical, [CH]=C + O=S(=O)(O)OC1C[CH]CCC1	99.8
C-H	C=CC1CCC[C](OS(=O)(=O)O)C1 + hydrogen atom, [H]	99.7
C-H	C=CC1C[CH]CC(OS(=O)(=O)O)C1 + hydrogen atom, [H]	99.2
C-O	C=CC1C[CH]CCC1 + [O]S(=O)(=O)O	93.1
O-S	C=CC1CCCC(O[S](=O)=O)C1 + hydroxyl radical, [OH]	93.0
O-S	C=CC1CCCC([O])C1 + O=[S](=O)O	86.3
C-H	C=C[C]1CCCC(OS(=O)(=O)O)C1 + hydrogen atom, [H]	84.3